Effects of one substituent (calculated, gas phase, 298.15 K, machine-learned potential, ±2 kJ/mol):

**Bond dissociation enthalpy**

substituent	molecule	product	bond dissociation enthalpy (kJ/mol)
vinyl	C=CCOC(=O)c1cccc(N(C)C)c1	[CH2]C=C + CN(C)c1cccc(C([O])=O)c1	306.9
formyl	CN(C)c1cccc(C(=O)OCC=O)c1	CN(C)c1cccc(C([O])=O)c1 + [CH2]C=O	333.0
methylthio	CSCOC(=O)c1cccc(N(C)C)c1	[CH2]SC + CN(C)c1cccc(C([O])=O)c1	337.2
acetyl	CC(=O)COC(=O)c1cccc(N(C)C)c1	[CH2]C(C)=O + CN(C)c1cccc(C([O])=O)c1	341.2
carboxy	CN(C)c1cccc(C(=O)OCC(=O)O)c1	CN(C)c1cccc(C([O])=O)c1 + [CH2]C(=O)O	343.5
methoxycarbonyl	COC(=O)COC(=O)c1cccc(N(C)C)c1	[CH2]C(=O)OC + CN(C)c1cccc(C([O])=O)c1	344.7
chloro	CN(C)c1cccc(C(=O)OCCl)c1	CN(C)c1cccc(C([O])=O)c1 + [CH2]Cl	358.9
trifluoromethyl	CN(C)c1cccc(C(=O)OCC(F)(F)F)c1	CN(C)c1cccc(C([O])=O)c1 + [CH2]C(F)(F)F	366.7
ethyl	CCCOC(=O)c1cccc(N(C)C)c1	[CH2]CC + CN(C)c1cccc(C([O])=O)c1	373.7
isopropyl	CC(C)COC(=O)c1cccc(N(C)C)c1	[CH2]C(C)C + CN(C)c1cccc(C([O])=O)c1	375.3
hydroxymethyl	CN(C)c1cccc(C(=O)OCCO)c1	CN(C)c1cccc(C([O])=O)c1 + [CH2]CO	377.2
fluoro	CN(C)c1cccc(C(=O)OCF)c1	CN(C)c1cccc(C([O])=O)c1 + [CH2]F	390.6

substituent	molecule	product	bond dissociation enthalpy (kJ/mol)
cyano	CN(C)c1cscc1C#N	CN(C)c1[c]scc1C#N + [H]	483.4
isopropyl	CC(C)c1cscc1N(C)C	CC(C)c1cs[c]c1N(C)C + [H]	491.5
cyclopropyl	CN(C)c1cscc1C1CC1	CN(C)c1[c]scc1C1CC1 + [H]	491.6
phenyl	CN(C)c1cscc1-c1ccccc1	CN(C)c1[c]scc1-c1ccccc1 + [H]	491.9
acetyl	CC(=O)c1cscc1N(C)C	CC(=O)c1cs[c]c1N(C)C + [H]	492.3
chloro	CN(C)c1cscc1Cl	CN(C)c1[c]scc1Cl + [H]	492.6
formyl	CN(C)c1cscc1C=O	CN(C)c1[c]scc1C=O + [H]	492.6
amino	CN(C)c1cscc1N	CN(C)c1[c]scc1N + [H]	492.7
fluoro	CN(C)c1cscc1F	CN(C)c1[c]scc1F + [H]	493.1
H	CN(C)c1ccsc1	CN(C)c1[c]scc1 + [H]	493.2
methoxycarbonyl	COC(=O)c1cscc1N(C)C	COC(=O)c1cs[c]c1N(C)C + [H]	493.3
ethynyl	C#Cc1cscc1N(C)C	C#Cc1cs[c]c1N(C)C + [H]	493.6

**Deprotonation enthalpy**

substituent	molecule	product	deprotonation enthalpy (kJ/mol)
formyl	N#CCCCC=O	N#CCC[CH-]C=O	1473.8
methylsulfonyl	CS(=O)(=O)CCCC#N	CS(=O)(=O)[CH-]CCC#N	1493.3
carboxy	N#CCCCC(=O)O	N#CCC[CH-]C(=O)O	1494.5
methoxycarbonyl	COC(=O)CCCC#N	COC(=O)[CH-]CCC#N	1507.3
carbamoyl	N#CCCCC(N)=O	N#CCC[CH-]C(N)=O	1520.8
methylsulfinyl	CS(=O)CCCC#N	CS(=O)[CH-]CCC#N	1528.2